Computed bonds broken and formed (gas phase, 298.15 K, bond dissociation enthalpies in kJ/mol, machine-learned potential, ±2 kJ/mol):

CN(C)C1CCC(C(F)F)CC1 + [H][H] (hydrogen) -> CN(C)C1CCCCC1 (dimethylaminocyclohexane) + FCF; broken C-C in CN(C)C1CCC(C(F)F)CC1 399.7, H-H in [H][H] (hydrogen) 435.4; formed C-H in CN(C)C1CCCCC1 (dimethylaminocyclohexane) 414.6, C-H in FCF 425.1; ΔH 835.1 - 839.7 = -4.6 kJ/mol

CCc1cc(N)no1 + ClCl (chlorine) -> Nc1cc(CCl)on1 + CCl (chloromethane); broken C-C in CCc1cc(N)no1 325.1, Cl-Cl in ClCl (chlorine) 242.0; formed C-Cl in Nc1cc(CCl)on1 286.4, C-Cl in CCl (chloromethane) 349.7; ΔH 567.1 - 636.1 = -69.0 kJ/mol